# Effects of one substituent, computed (isolated molecules, 298.15 K, ±2 kJ/mol)

## Bond dissociation enthalpy

substituent: molecule; product; bond dissociation enthalpy (kJ/mol)
cyclopropyl: C=CCNC(=O)NCC1CC1; C=CCNC(=O)[N]CC1CC1 + [H]; 427.6
formyl: C=CCNC(=O)NCC=O; C=CCNC(=O)[N]CC=O + [H]; 435.9
hydroxymethyl: C=CCNC(=O)NCCO; C=CCNC(=O)[N]CCO + [H]; 425.5
carboxy: C=CCNC(=O)NCC(=O)O; C=CCNC(=O)[N]CC(=O)O + [H]; 430.1
tert-butyl: C=CCNC(=O)NCC(C)(C)C; C=CCNC(=O)[N]CC(C)(C)C + [H]; 424.8
vinyl: C=CCNC(=O)NCC=C; C=CC[N]C(=O)NCC=C + [H]; 429.1
benzyl: C=CCNC(=O)NCCc1ccccc1; C=CCNC(=O)[N]CCc1ccccc1 + [H]; 432.1
methylthio: C=CCNC(=O)NCSC; C=CCNC(=O)[N]CSC + [H]; 424.4
hydroxy: C=CCNC(=O)NCO; C=CCNC(=O)[N]CO + [H]; 436.2
fluoro: C=CCNC(=O)NCF; C=CCNC(=O)[N]CF + [H]; 437.6
carbamoyl: C=CCNC(=O)NCC(N)=O; C=CCNC(=O)[N]CC(N)=O + [H]; 430.3
dimethylamino: C=CCNC(=O)NCN(C)C; C=CCNC(=O)[N]CN(C)C + [H]; 437.9
mercapto: C=CCNC(=O)NCS; C=CCNC(=O)[N]CS + [H]; 426.4
methylsulfonyl: C=CCNC(=O)NCS(C)(=O)=O; C=CCNC(=O)[N]CS(C)(=O)=O + [H]; 441.4
phenyl: C=CCNC(=O)NCc1ccccc1; C=CCNC(=O)[N]Cc1ccccc1 + [H]; 428.0
ethynyl: C#CCNC(=O)NCC=C; C#CC[N]C(=O)NCC=C + [H]; 427.0
chloro: C=CCNC(=O)NCCl; C=CCNC(=O)[N]CCl + [H]; 440.4
acetoxy: C=CCNC(=O)NCOC(C)=O; C=CCNC(=O)[N]COC(C)=O + [H]; 442.2
cyano: C=CCNC(=O)NCC#N; C=CCNC(=O)[N]CC#N + [H]; 428.7
bromo: C=CCNC(=O)NCBr; C=CCNC(=O)[N]CBr + [H]; 434.4
acetamido: C=CCNC(=O)NCNC(C)=O; C=CCNC(=O)[N]CNC(C)=O + [H]; 444.0
methoxy: C=CCNC(=O)NCOC; C=CCNC(=O)[N]COC + [H]; 436.3
methoxycarbonyl: C=CCNC(=O)NCC(=O)OC; C=CCNC(=O)[N]CC(=O)OC + [H]; 435.8
trifluoromethyl: C=CCNC(=O)NCC(F)(F)F; C=CCNC(=O)[N]CC(F)(F)F + [H]; 430.2
acetyl: C=CCNC(=O)NCC(C)=O; C=CCNC(=O)[N]CC(C)=O + [H]; 434.2
isopropyl: C=CCNC(=O)NCC(C)C; C=CCNC(=O)[N]CC(C)C + [H]; 424.2
H: C=CCNC(=O)NC; C=CCNC(=O)[N]C + [H]; 423.8
ethyl: C=CCNC(=O)NCCC; C=CCNC(=O)[N]CCC + [H]; 426.6
aminomethyl: C=CCNC(=O)NCCN; C=CCNC(=O)[N]CCN + [H]; 431.4
amino: C=CCNC(=O)NCN; C=CCNC(=O)[N]CN + [H]; 429.0
methyl: C=CCNC(=O)NCC; C=CCNC(=O)[N]CC + [H]; 424.4
nitro: C=CCNC(=O)NC[N+](=O)[O-]; C=CCNC(=O)[N]C[N+](=O)[O-] + [H]; 449.2

nitro: O=[N+]([O-])CCC(Cl)[N+](=O)[O-]; [CH2][N+](=O)[O-] + [CH2]C(Cl)[N+](=O)[O-]; 372.9
vinyl: C=CC(Cl)CC[N+](=O)[O-]; [CH2]C(Cl)C=C + [CH2][N+](=O)[O-]; 379.0
H: O=[N+]([O-])CCCCl; [CH2][N+](=O)[O-] + [CH2]CCl; 377.6
2-thienyl: O=[N+]([O-])CCC(Cl)c1cccs1; [CH2][N+](=O)[O-] + [CH2]C(Cl)c1cccs1; 380.0
phenoxy: O=[N+]([O-])CCC(Cl)Oc1ccccc1; [CH2][N+](=O)[O-] + [CH2]C(Cl)Oc1ccccc1; 379.6
methyl: CC(Cl)CC[N+](=O)[O-]; [CH2]C(C)Cl + [CH2][N+](=O)[O-]; 379.5
trifluoromethoxy: O=[N+]([O-])CCC(Cl)OC(F)(F)F; [CH2][N+](=O)[O-] + [CH2]C(Cl)OC(F)(F)F; 380.7
cyclopropyl: O=[N+]([O-])CCC(Cl)C1CC1; [CH2][N+](=O)[O-] + [CH2]C(Cl)C1CC1; 381.9

## Proton affinity

substituent: molecule; product; proton affinity (kJ/mol)
ethyl: CCC1CCN(Cl)CC1; CCC1CC[NH+](Cl)CC1; 901.5
tert-butyl: CC(C)(C)C1CCN(Cl)CC1; CC(C)(C)C1CC[NH+](Cl)CC1; 905.0
methoxy: COC1CCN(Cl)CC1; COC1CC[NH+](Cl)CC1; 904.2
carbamoyl: NC(=O)C1CCN(Cl)CC1; NC(=O)C1CC[NH+](Cl)CC1; 910.2
benzyl: ClN1CCC(Cc2ccccc2)CC1; Cl[NH+]1CCC(Cc2ccccc2)CC1; 903.3
cyano: N#CC1CCN(Cl)CC1; N#CC1CC[NH+](Cl)CC1; 864.4
acetoxy: CC(=O)OC1CCN(Cl)CC1; CC(=O)OC1CC[NH+](Cl)CC1; 890.7
phenyl: ClN1CCC(c2ccccc2)CC1; Cl[NH+]1CCC(c2ccccc2)CC1; 898.9
nitro: O=[N+]([O-])C1CCN(Cl)CC1; O=[N+]([O-])C1CC[NH+](Cl)CC1; 866.5
bromo: ClN1CCC(Br)CC1; Cl[NH+]1CCC(Br)CC1; 881.7
isopropyl: CC(C)C1CCN(Cl)CC1; CC(C)C1CC[NH+](Cl)CC1; 903.2
hydroxymethyl: OCC1CCN(Cl)CC1; OCC1CC[NH+](Cl)CC1; 924.1
H: ClN1CCCCC1; Cl[NH+]1CCCCC1; 896.1
acetyl: CC(=O)C1CCN(Cl)CC1; CC(=O)C1CC[NH+](Cl)CC1; 918.5
ethynyl: C#CC1CCN(Cl)CC1; C#CC1CC[NH+](Cl)CC1; 894.4
hydroxy: OC1CCN(Cl)CC1; OC1CC[NH+](Cl)CC1; 900.7
chloro: ClC1CCN(Cl)CC1; ClC1CC[NH+](Cl)CC1; 881.2
trifluoromethyl: FC(F)(F)C1CCN(Cl)CC1; FC(F)(F)C1CC[NH+](Cl)CC1; 866.8
vinyl: C=CC1CCN(Cl)CC1; C=CC1CC[NH+](Cl)CC1; 895.3
amino: NC1CCN(Cl)CC1; NC1CC[NH+](Cl)CC1; 907.9
formyl: O=CC1CCN(Cl)CC1; O=CC1CC[NH+](Cl)CC1; 883.9
carboxy: O=C(O)C1CCN(Cl)CC1; O=C(O)C1CC[NH+](Cl)CC1; 900.9
methyl: CC1CCN(Cl)CC1; CC1CC[NH+](Cl)CC1; 905.1
mercapto: SC1CCN(Cl)CC1; SC1CC[NH+](Cl)CC1; 885.9
fluoro: FC1CCN(Cl)CC1; FC1CC[NH+](Cl)CC1; 880.8
methylthio: CSC1CCN(Cl)CC1; CSC1CC[NH+](Cl)CC1; 900.1
cyclopropyl: ClN1CCC(C2CC2)CC1; Cl[NH+]1CCC(C2CC2)CC1; 901.8
aminomethyl: NCC1CCN(Cl)CC1; NCC1CC[NH+](Cl)CC1; 936.7